Torsional energies of CC(C)/C=C/C=O, calculated (isolated molecules, the rest relaxed at each angle, atoms numbered as in the SMILES, hydrogens last, from a machine-learned potential, ±0.4 kJ/mol)

C4-C5-C6-O7 angle (degrees)  energy (kJ/mol)
-120                         23.4
-60                          24.2
0                            8.9
60                           24.2
120                          23.4
180                          0.0